Isomers, computed (gas phase, 298.15 K, ±0.2 kcal/mol)

**C15H24N4O2**

isomer                                               relative enthalpy (kcal/mol)
CN(C)[C@@H]1C[C@H](/C=N/O)CO[C@@H](N(C)c2ccccn2)C1   0.0
CN(C)[C@@H]1C[C@H](/C=N/O)CO[C@H](N(C)c2ccccn2)C1    0.3
CN(C)[C@@H]1C[C@@H](/C=N/O)CO[C@@H](N(C)c2ccccn2)C1  1.7
CN(C)[C@@H]1C[C@@H](/C=N\O)CO[C@H](N(C)c2ccccn2)C1   2.3

**C6H10N2O2**

isomer                            relative enthalpy (kcal/mol)
NC[C@@H]1C(=O)N[C@H]1[C@H]1CO1    0.0
NC[C@@H]1C(=O)N[C@H]1[C@@H]1CO1   0.3
NC[C@@H]1C(=O)N[C@@H]1[C@@H]1CO1  1.2
NC[C@@H]1C(=O)N[C@@H]1[C@H]1CO1   1.4

**C12H11NO**

isomer                         relative enthalpy (kcal/mol)
N#Cc1ccc(/C=C/C[C@@H]2CO2)cc1  0.0
N#Cc1ccc(/C=C\C[C@@H]2CO2)cc1  1.2

**C13H14O2**

isomer                              relative enthalpy (kcal/mol)
O=C1O[C@@H](c2ccccc2)C[C@H]1C1CC1   0.0
O=C1O[C@@H](c2ccccc2)C[C@@H]1C1CC1  0.1